Computed reaction enthalpies from bond strengths (gas phase, 298.15 K, bond dissociation enthalpies in kcal/mol, from a machine-learned potential, ±0.5 kcal/mol):

C=CC(C)(N)C#N + hydrogen chloride (Cl) -> chloromethane (CCl) + C=CC(N)C#N
Broken: C-C in C=CC(C)(N)C#N 64.0, Cl-H in hydrogen chloride (Cl) 103.0
Formed: C-Cl in chloromethane (CCl) 83.6, C-H in C=CC(N)C#N 72.2
ΔH = 167.0 - 155.8 = 11.2 kcal/mol

CC(=O)CC(C)(N)C#N + chloromethane (CCl) -> methane (C) + CC(=O)CC(N)(C#N)CCl
Broken: H-C in CC(=O)CC(C)(N)C#N 103.7, C-Cl in chloromethane (CCl) 83.6
Formed: H-C in methane (C) 104.7, C-Cl in CC(=O)CC(N)(C#N)CCl 84.7
ΔH = 187.3 - 189.4 = -2.1 kcal/mol

CC(=O)NC(C)(N)C#N + hydrogen sulfide (S) -> CC(N)(S)C#N + acetamide (CC(N)=O)
Broken: C-N in CC(=O)NC(C)(N)C#N 78.7, S-H in hydrogen sulfide (S) 90.9
Formed: C-S in CC(N)(S)C#N 55.7, N-H in acetamide (CC(N)=O) 111.6
ΔH = 169.6 - 167.3 = 2.3 kcal/mol

CC(=O)OCC(N)C#N + methane (C) -> methylamine (CN) + CC(=O)OCCC#N
Broken: N-C in CC(=O)OCC(N)C#N 79.3, C-H in methane (C) 104.7
Formed: N-C in methylamine (CN) 84.2, C-H in CC(=O)OCCC#N 94.5
ΔH = 184.0 - 178.7 = 5.3 kcal/mol

CC(C)(C)C(C)(N)C#N + hydrogen peroxide (OO) -> hydroxylamine (NO) + CC(C)(C)C(C)(O)C#N
Broken: N-C in CC(C)(C)C(C)(N)C#N 76.6, O-O in hydrogen peroxide (OO) 50.1
Formed: N-O in hydroxylamine (NO) 63.6, C-O in CC(C)(C)C(C)(O)C#N 84.7
ΔH = 126.7 - 148.3 = -21.6 kcal/mol

CC(C)(C)CC(N)C#N + methane (C) -> acetonitrile (CC#N) + CC(C)(C)CCN
Broken: C-C in CC(C)(C)CC(N)C#N 111.0, C-H in methane (C) 104.7
Formed: C-C in acetonitrile (CC#N) 122.3, C-H in CC(C)(C)CCN 91.0
ΔH = 215.7 - 213.3 = 2.4 kcal/mol

CC(C)C(C)(N)C#N + chlorine (ClCl) -> CC(C)C(C)(Cl)C#N + NCl
Broken: C-N in CC(C)C(C)(N)C#N 77.2, Cl-Cl in chlorine (ClCl) 57.8
Formed: C-Cl in CC(C)C(C)(Cl)C#N 71.5, N-Cl in NCl 61.3
ΔH = 135.0 - 132.8 = 2.2 kcal/mol

CC(C)CC(C)(N)C#N + hydrogen sulfide (S) -> NS + CC(C)CC(C)C#N
Broken: N-C in CC(C)CC(C)(N)C#N 75.4, S-H in hydrogen sulfide (S) 90.9
Formed: N-S in NS 66.6, C-H in CC(C)CC(C)C#N 89.8
ΔH = 166.3 - 156.4 = 9.9 kcal/mol